Effects of one substituent, calculated (gas phase, 298.15 K, from a machine-learned potential, ±0.6 kcal/mol):

**Bond dissociation enthalpy**

substituent	molecule	product	bond dissociation enthalpy (kcal/mol)
tert-butyl	CC(C)(C)CNS(C)(=O)=O	CC(C)(C)C[N]S(C)(=O)=O + [H]	98.7
ethyl	CCCNS(C)(=O)=O	CCC[N]S(C)(=O)=O + [H]	99.3
isopropyl	CC(C)CNS(C)(=O)=O	CC(C)C[N]S(C)(=O)=O + [H]	99.3
benzyl	CS(=O)(=O)NCCc1ccccc1	CS(=O)(=O)[N]CCc1ccccc1 + [H]	101.3
trifluoromethyl	CS(=O)(=O)NCC(F)(F)F	CS(=O)(=O)[N]CC(F)(F)F + [H]	101.7
formyl	CS(=O)(=O)NCC=O	CS(=O)(=O)[N]CC=O + [H]	102.2
acetyl	CC(=O)CNS(C)(=O)=O	CC(=O)C[N]S(C)(=O)=O + [H]	103.4
fluoro	CS(=O)(=O)NCF	CS(=O)(=O)[N]CF + [H]	104.9

substituent	molecule	product	bond dissociation enthalpy (kcal/mol)
methylsulfonyl	CS(=O)(=O)CC(N)CCc1ccccc1	CS(=O)(=O)C[CH]CCc1ccccc1 + [NH2]	83.4
bromo	NC(CBr)CCc1ccccc1	[NH2] + BrC[CH]CCc1ccccc1	83.8
acetyl	CC(=O)CC(N)CCc1ccccc1	CC(=O)C[CH]CCc1ccccc1 + [NH2]	85.3
cyclopropyl	NC(CCc1ccccc1)CC1CC1	[NH2] + [CH](CCc1ccccc1)CC1CC1	85.8
ethyl	CCCC(N)CCc1ccccc1	CCC[CH]CCc1ccccc1 + [NH2]	86.0
fluoro	NC(CF)CCc1ccccc1	[NH2] + FC[CH]CCc1ccccc1	87.3
formyl	NC(CC=O)CCc1ccccc1	[NH2] + O=CC[CH]CCc1ccccc1	87.3
amino	NCC(N)CCc1ccccc1	NC[CH]CCc1ccccc1 + [NH2]	88.4

**Deprotonation enthalpy**

substituent	molecule	product	deprotonation enthalpy (kcal/mol)
carboxy	CC(C)C1CC(=O)N(C(=O)O)C1	CC(C)C1[CH-]C(=O)N(C(=O)O)C1	348.2
methylsulfonyl	CC(C)C1CC(=O)N(S(C)(=O)=O)C1	CC(C)C1[CH-]C(=O)N(S(C)(=O)=O)C1	354.6
acetoxy	CC(=O)ON1CC(C(C)C)CC1=O	CC(=O)ON1CC(C(C)C)[CH-]C1=O	356.3
methoxycarbonyl	COC(=O)N1CC(C(C)C)CC1=O	COC(=O)N1CC(C(C)C)[CH-]C1=O	362.2
bromo	CC(C)C1CC(=O)N(Br)C1	CC(C)C1[CH-]C(=O)N(Br)C1	362.5
phenyl	CC(C)C1CC(=O)N(c2ccccc2)C1	CC(C)C1[CH-]C(=O)N(c2ccccc2)C1	365.0
tert-butyl	CC(C)C1CC(=O)N(C(C)(C)C)C1	CC(C)C1[CH-]C(=O)N(C(C)(C)C)C1	372.6
ethyl	CCN1CC(C(C)C)CC1=O	CCN1CC(C(C)C)[CH-]C1=O	374.3